Calculated isomers (isolated molecules, 298.15 K)

C13H14ClFN6O3 (±1.4 kJ/mol):

| isomer | ΔH relative to the lowest isomer listed (kJ/mol) |
| --- | --- |
| O=C(N[C@H]1C[C@H](NOCCO)c2c(Cl)cc(F)cc21)n1ncnn1 | 4 |
| O=C(N[C@H]1C[C@@H](NOCCO)c2c(Cl)cc(F)cc21)n1ncnn1 | 0 |

C15H21F2N5OSi (±1.4 kJ/mol):

| isomer | ΔH relative to the lowest isomer listed (kJ/mol) |
| --- | --- |
| C[C@](/C=N\c1nc([Si](C)(C)C)cnc1CO)(c1c[nH]cn1)C(F)F | 10 |
| C[C@](/C=N/c1nc([Si](C)(C)C)cnc1CO)(c1c[nH]cn1)C(F)F | 0 |

C11H21FN2 (±1 kJ/mol):

| isomer | ΔH relative to the lowest isomer listed (kJ/mol) |
| --- | --- |
| CN(C)[C@]12CCCN[C@@H]1[C@H](F)CCC2 | 22 |
| CN(C)[C@]12CCCN[C@H]1[C@@H](F)CCC2 | 10 |
| CN(C)[C@]12CCCN[C@H]1[C@H](F)CCC2 | 0 |
| CN(C)[C@]12CCCN[C@@H]1[C@@H](F)CCC2 | 0 |

C7H17O3P (±0.9 kJ/mol):

| isomer | ΔH relative to the lowest isomer listed (kJ/mol) |
| --- | --- |
| COC[C@H](O)[C@H](O)CP(C)C | 4 |
| COC[C@H](O)[C@@H](O)CP(C)C | 0 |

C9H9Cl (±0.8 kJ/mol):

| isomer | ΔH relative to the lowest isomer listed (kJ/mol) |
| --- | --- |
| C#C[C@@H]1C=C[C@@H](CCl)C=C1 | 0 |
| C#C[C@@H]1C=C[C@H](CCl)C=C1 | 0 |

C8H13Br (±1.7 kJ/mol):

| isomer | ΔH relative to the lowest isomer listed (kJ/mol) |
| --- | --- |
| CC[C@H]1C=CCC[C@@H]1Br | 2 |
| CC[C@H]1CCC=C[C@H]1Br | 0 |

C12H13F3O2 (±1.1 kJ/mol):

| isomer | ΔH relative to the lowest isomer listed (kJ/mol) |
| --- | --- |
| OCC/C=C\OCc1ccc(C(F)(F)F)cc1 | 4 |
| OCC/C=C/OCc1ccc(C(F)(F)F)cc1 | 0 |

C12H14O2 (±1 kJ/mol):

| isomer | ΔH relative to the lowest isomer listed (kJ/mol) |
| --- | --- |
| O=C(O)C[C@H]1CC[C@H]1c1ccccc1 | 2 |
| O=C(O)C[C@H]1CC[C@@H]1c1ccccc1 | 0 |